**Computed tautomeric equilibria (isolated molecules, 298.15 K, machine-learned potential, ±0.018 eV)**

{"tautomer_a": "COCN=C(O)NCS", "tautomer_b": "COCNC(=O)NCS", "delta_h_a_to_b_ev": -0.603, "delta_g_a_to_b_ev": -0.625}
{"tautomer_a": "COCNC(O)=NCS", "tautomer_b": "COCNC(=O)NCS", "delta_h_a_to_b_ev": -0.715, "delta_g_a_to_b_ev": -0.720}
{"tautomer_a": "C=C(O)COC(O)=CC", "tautomer_b": "CCC(=O)OCC(C)=O", "delta_h_a_to_b_ev": -1.638, "delta_g_a_to_b_ev": -1.656}
{"tautomer_a": "C=C(O)COC(=O)CC", "tautomer_b": "CCC(=O)OCC(C)=O", "delta_h_a_to_b_ev": -0.419, "delta_g_a_to_b_ev": -0.463}
{"tautomer_a": "CC=C(O)OCC(C)=O", "tautomer_b": "CCC(=O)OCC(C)=O", "delta_h_a_to_b_ev": -1.120, "delta_g_a_to_b_ev": -1.137}
{"tautomer_a": "CC=C(O)OC=C(C)O", "tautomer_b": "CCC(=O)OCC(C)=O", "delta_h_a_to_b_ev": -1.590, "delta_g_a_to_b_ev": -1.592}